Calculated geometry (isolated molecules, Å, at the energy minimum):

20
C5H6F3NO4S
F 3.6028 -0.9226 0.4381
H -0.1081 -0.5102 1.8740
C -3.0368 1.0874 0.2659
C 3.5951 -0.9193 -0.8837
H -3.3522 2.1177 0.1183
H 0.9114 0.8067 -1.5809
O -1.2601 -1.2747 -1.0798
S -1.4791 1.1867 1.0831
H -3.7363 0.5626 0.9098
O -1.6883 1.6340 2.4243
O -0.5609 1.8802 0.2223
H -2.9089 0.5769 -0.6843
C -0.9241 -0.5126 1.1548
H -1.7475 -1.1293 1.5069
C -0.4778 -0.9317 -0.2282
F 4.8026 -0.6139 -1.3140
C 1.4252 -0.0268 -1.1173
O 2.7536 0.0408 -1.3887
F 3.2821 -2.1285 -1.3134
N 0.9073 -0.9235 -0.4071
SMILES: CS(=O)(=O)CC(=O)/N=C/OC(F)(F)F